Electron affinities of radicals, calculated (isolated molecules, 298.15 K, ±0.5 kcal/mol):

radical: anion; electron affinity (kcal/mol)
O=C(O)[C]1CCO1: O=C(O)[C-]1CCO1; 26.7
CSc1ccc(C[NH])s1: CSc1ccc(C[NH-])s1; 30.7